Torsional profiles, computed (isolated molecules, the rest relaxed at each angle, atoms numbered as in the SMILES, hydrogens last, machine-learned potential, ±0.4 kJ/mol)

**N/N=C/c1ccc(F)cc1**

N2-C3-C4-C5 angle (degrees): energy (kJ/mol)
-150: 3.9
-120: 15.8
-90: 24.2
-60: 15.8
-30: 4.0
0: 0.0
30: 4.0
60: 15.8
90: 24.2
120: 15.8
150: 3.9
180: 0.0

**CSCF**

C1-S2-C3-F4 angle (degrees): energy (kJ/mol)
-150: 18.3
-120: 13.5
-90: 2.9
-60: 1.0
-30: 14.8
0: 25.8
30: 14.8
60: 1.0
90: 2.9
120: 13.5
150: 18.3
180: 17.9

**NC(=O)n1ccc(=O)cc1**

N1-C2-N4-C5 angle (degrees): energy (kJ/mol)
-150: 2.5
-120: 17.7
-90: 31.7
-60: 15.1
-30: 1.8
0: 1.7
30: 1.8
60: 15.1
90: 31.7
120: 17.7
150: 2.5
180: 1.7